Enthalpies of isomers (computed, gas phase, 298.15 K):

C15H14O2 (±0.7 kcal/mol)

| isomer | ΔH relative to the lowest isomer listed (kcal/mol) |
| --- | --- |
| O=C[C@@H](Cc1ccccc1)Oc1ccccc1 | 0.0 |
| O[C@@H](/C=C/c1ccccc1)Oc1ccccc1 | 1.5 |
| Cc1ccc([C@@H]2O[C@H]2Oc2ccccc2)cc1 | 13.0 |

C7H16N2S (±0.5 kcal/mol)

| isomer | ΔH relative to the lowest isomer listed (kcal/mol) |
| --- | --- |
| CS[C@@H]1CCC[C@@H](CN)N1 | 0.0 |
| CN(C)[C@@H]1CCC[C@H](S)N1 | 9.6 |
| CSN1CCC(CN)CC1 | 11.9 |
| CN(C)[C@@H]1CCN[C@H](S)C1 | 13.5 |
| CS[C@@H]1CCNCCCN1 | 17.3 |
| CN(C)N1CCC(S)CC1 | 31.0 |
| CS/C=C/N(C)CN(C)C | 32.6 |

C8H14O3S (±0.2 kcal/mol)

| isomer | ΔH relative to the lowest isomer listed (kcal/mol) |
| --- | --- |
| CC(C)CC(=O)/C=C(\O)[S@@](C)=O | 0.0 |
| CC(C)CC(=O)/C=C(/O)[S@@](C)=O | 0.4 |

C12H15F3N2OS3 (±0.3 kcal/mol)

| isomer | ΔH relative to the lowest isomer listed (kcal/mol) |
| --- | --- |
| FC(F)(F)O[C@@H]1CCC[C@H](SC[C@@H]2CSc3nsnc32)C1 | 0.0 |
| FC(F)(F)O[C@@H]1CCC[C@@H](SC[C@H]2CSc3nsnc32)C1 | 0.5 |
| FC(F)(F)O[C@@H]1CCC[C@H](SC[C@H]2CSc3nsnc32)C1 | 0.6 |
| FC(F)(F)O[C@@H]1CCC[C@@H](SC[C@@H]2CSc3nsnc32)C1 | 0.6 |